Dissociation curves (calculated, isolated molecules, molecules kept rigid in the shapes that they have in contact, zero with the same shapes far apart, ±0.1 kcal/mol)

**CB(C)CBr and FC(F)F (fluoroform), Br···C**

distance (Å): interaction energy (kcal/mol)
3.27: -1.3
3.47: -2.6
3.67: -2.9
3.87: -2.7
4.07: -2.4
4.37: -1.8
4.67: -1.4
5.17: -0.8
5.67: -0.5
6.67: -0.2
7.67: -0.1
9.67: 0.0

**S=CCBr and CC=O (acetaldehyde), S···C**

3.27: -2.8
3.47: -4.4
3.67: -4.8
3.87: -4.5
4.07: -4.1
4.37: -3.3
4.67: -2.6
5.17: -1.7
5.67: -1.2
6.67: -0.6
7.67: -0.3
9.67: -0.1

**C=C(C)Cl and CF (fluoromethane), C···C**

3.25: -1.2
3.45: -2.3
3.65: -2.5
3.85: -2.4
4.05: -2.1
4.35: -1.7
4.65: -1.3
5.15: -0.8
5.65: -0.5
6.65: -0.3
7.65: -0.1
9.65: -0.1

**NO (hydroxylamine) and c1ccc2ccccc2c1 (naphthalene), N···C**

2.92: -1.8
3.12: -3.7
3.32: -4.1
3.52: -3.9
3.72: -3.4
4.02: -2.6
4.32: -1.9
4.82: -1.2
5.32: -0.7
6.32: -0.3
7.32: -0.1
9.32: 0.0

**CS[C@@H]1C=N1 and CF (fluoromethane), C···F**

2.68: -1.1
2.88: -3.1
3.08: -3.5
3.28: -3.3
3.48: -2.9
3.78: -2.2
4.08: -1.7
4.58: -1.1
5.08: -0.7
6.08: -0.3
7.08: -0.2
9.08: -0.1

**N#CC/C=C/F and OC=O, N···H**

1.47: -3.1
1.67: -8.7
1.87: -9.9
2.07: -9.2
2.27: -8.0
2.57: -6.0
2.87: -4.4
3.37: -2.7
3.87: -1.7
4.87: -0.7
5.87: -0.3
7.87: -0.1